Computed conformers (isolated molecules, atoms numbered as in the SMILES, hydrogens last, from a machine-learned potential, ±0.4 kJ/mol)

C1CC[C@@H]2O[C@@H]3SCCC[C@H]3CC[C@H]2C1:

{"conformer": "1", "shape": "O5 on C4 equatorial; C13 on C14 equatorial; O5 on C6 equatorial; C12 on C11 equatorial", "energy_above_the_lowest_kj_per_mol": 0.00}
{"conformer": "2", "shape": "differs in other angles", "energy_above_the_lowest_kj_per_mol": 23.36}

C1CC[C@@H]2OC[C@@H]2C1:

{"conformer": "1", "shape": "differs in other angles", "energy_above_the_lowest_kj_per_mol": 0.00}
{"conformer": "2", "shape": "differs in other angles", "energy_above_the_lowest_kj_per_mol": 5.37}

C1CC[C@@H]2OC[C@@H]2NC1:

{"conformer": "1", "shape": "differs in other angles", "energy_above_the_lowest_kj_per_mol": 0.00}
{"conformer": "2", "shape": "differs in other angles", "energy_above_the_lowest_kj_per_mol": 4.00}
{"conformer": "3", "shape": "differs in other angles", "energy_above_the_lowest_kj_per_mol": 11.53}
{"conformer": "4", "shape": "differs in other angles", "energy_above_the_lowest_kj_per_mol": 15.25}

C1CC[C@@H]2[C@@H]3CCCCN[C@@H]3CO[C@H]2CC1:

{"conformer": "1", "shape": "differs in other angles", "energy_above_the_lowest_kj_per_mol": 0.00}
{"conformer": "2", "shape": "C3 on C4 equatorial; C6 on C5 axial; N10 on C11 equatorial; C15 on C14 equatorial", "energy_above_the_lowest_kj_per_mol": 2.07}
{"conformer": "3", "shape": "C3 on C4 equatorial; C6 on C5 axial; N10 on C11 equatorial; C15 on C14 equatorial", "energy_above_the_lowest_kj_per_mol": 3.94}
{"conformer": "4", "shape": "C3 on C4 equatorial; C6 on C5 axial; N10 on C11 equatorial; C15 on C14 equatorial", "energy_above_the_lowest_kj_per_mol": 5.01}
{"conformer": "5", "shape": "differs in other angles", "energy_above_the_lowest_kj_per_mol": 12.82}

C1CC[C@@H]2OCC[C@H]2C1:

{"conformer": "1", "shape": "O5 on C4 equatorial; C7 on C8 equatorial", "energy_above_the_lowest_kj_per_mol": 0.00}
{"conformer": "2", "shape": "differs in other angles", "energy_above_the_lowest_kj_per_mol": 23.56}

C1CC[C@@H]2OCCC[C@@H]2C1:

{"conformer": "1", "shape": "differs in other angles", "energy_above_the_lowest_kj_per_mol": 0.00}
{"conformer": "2", "shape": "differs in other angles", "energy_above_the_lowest_kj_per_mol": 9.13}